# Enthalpies of isomers (calculated, isolated molecules, 298.15 K, ±0.02 eV)

## C5H11NO

| isomer | ΔH relative to the lowest isomer listed (eV) |
| --- | --- |
| N[C@@H]1CC[C@H]1CO | 0.429 |
| C=C(C)COCN | 0.477 |
| CN(C)CCC=O | 0.370 |
| CCC(CC)=NO | 0.899 |
| CC/C=C(\O)CN | 0.000 |

## C8H10O2

| isomer | ΔH relative to the lowest isomer listed (eV) |
| --- | --- |
| O=C(O)[C@@H]1C=C1C1CCC1 | 1.827 |
| C#CCC(=C)CO/C=C\O | 2.827 |
| C#CCCC(=O)C(=O)CC | 1.317 |
| C#C[C@@H](CC1CC1)C(=O)O | 1.467 |
| COc1ccc(CO)cc1 | 0.000 |
| C#CCC[C@@H](C=O)C(C)=O | 1.404 |
| C#CC[C@@H]1COC(=O)[C@H]1C | 0.707 |
| CC(=O)[C@@H]1C[C@@H]1/C=C/C=O | 0.818 |

## C9H11N3O

| isomer | ΔH relative to the lowest isomer listed (eV) |
| --- | --- |
| Nc1ccc([C@@H]2NC(=O)[C@H]2N)cc1 | 0.121 |
| CNc1cc(CCO)ncc1C#N | 0.196 |
| N#COC[C@@H]1CCc2c[nH]nc2C1 | 1.269 |
| O/N=C/c1ncnc2c1CCCC2 | 1.283 |
| N#C[C@@](N)(O)Cc1ccc(N)cc1 | 0.000 |
| CC(=O)NC/N=C/c1ccncc1 | 0.137 |